**Bonds broken and formed (computed, isolated molecules, 298.15 K, bond dissociation enthalpies in kJ/mol, ±2 kJ/mol)**

O=Cc1ccncc1C(F)(F)F + O → O=CO + FC(F)(F)c1cccnc1: ΔH -37.9 kJ/mol
  broken: C-C in O=Cc1ccncc1C(F)(F)F 397.2, O-H in O 496.4
  formed: C-O in O=CO 456.8, C-H in FC(F)(F)c1cccnc1 474.7

O=Cc1ccncc1C=O + O → O=CO + O=Cc1ccncc1: ΔH -35.7 kJ/mol
  broken: C-C in O=Cc1ccncc1C=O 407.8, O-H in O 496.4
  formed: C-O in O=CO 456.8, C-H in O=Cc1ccncc1 483.1

O=Cc1ccncc1Cl + BrBr → Br + O=Cc1c(Cl)cncc1Br: ΔH -18.5 kJ/mol
  broken: H-C in O=Cc1ccncc1Cl 482.8, Br-Br in BrBr 192.5
  formed: H-Br in Br 364.7, C-Br in O=Cc1c(Cl)cncc1Br 329.1

O=Cc1ccncc1O + O → Oc1ccncc1O + C=O: ΔH 83.5 kJ/mol
  broken: C-C in O=Cc1ccncc1O 431.6, O-H in O 496.4
  formed: C-O in Oc1ccncc1O 476.0, C-H in C=O 368.5

O=Cc1cnccc1Cl + CCl → Cc1cnccc1Cl + O=CCl: ΔH -34.0 kJ/mol
  broken: C-C in O=Cc1cnccc1Cl 410.1, C-Cl in CCl 349.7
  formed: C-C in Cc1cnccc1Cl 446.7, C-Cl in O=CCl 347.1